# Electron affinities of radicals, computed (gas phase, 298.15 K, ±2 kJ/mol)

radical	anion	electron affinity (kJ/mol)
CSC(=O)[CH]CC(=O)O	CSC(=O)[CH-]CC(=O)O	276.5
CSC(=O)C[CH]C(=O)O	CSC(=O)C[CH-]C(=O)O	213.1
CSC(=O)CCC([O])=O	CSC(=O)CCC(=O)[O-]	349.3
CSC(=O)[CH]CC(C)=O	CSC(=O)[CH-]CC(C)=O	228.7
CSC(=O)C[CH]C(C)=O	CSC(=O)C[CH-]C(C)=O	211.0
[CH2]C(=O)CCC(=O)SC	[CH2-]C(=O)CCC(=O)SC	198.3